A relaxed molecule, calculated positions (bohr). Atoms in the order of the SMILES, hydrogens last

O=C(F)/C=C\[C@H](O)c1ccc([N+](=O)[O-])cc1

Double bonds: O1=C2, C4=C5, N12=O13
Aromatic bonds: C8:C9, C8:C16, C9:C10, C10:C11, C11:C15, C15:C16

O1: at (3.325, -5.038, -1.488)
C2: at (3.098, -4.531, -3.663)
F3: at (4.844, -5.319, -5.339)
C4: at (1.108, -3.087, -4.944)
C5: at (-1.007, -2.298, -3.805)
C6: at (-1.778, -2.656, -1.102)
O7: at (-4.448, -2.934, -1.182)
C8: at (-0.986, -0.369, 0.432)
C9: at (-2.421, 1.843, 0.323)
C10: at (-1.702, 3.960, 1.691)
C11: at (0.465, 3.822, 3.158)
N12: at (1.232, 6.051, 4.626)
O13: at (3.134, 5.874, 5.923)
O14: at (-0.080, 7.945, 4.458)
C15: at (1.924, 1.656, 3.304)
C16: at (1.183, -0.451, 1.926)
H17: at (1.418, -2.696, -6.920)
H18: at (-2.376, -1.255, -4.916)
H19: at (-0.880, -4.335, -0.319)
H20: at (-5.032, -3.230, 0.509)
H21: at (-4.116, 1.888, -0.812)
H22: at (-2.782, 5.687, 1.647)
H23: at (3.585, 1.633, 4.485)
H24: at (2.289, -2.166, 2.003)